Geometry (computed, isolated molecules, Å, at the energy minimum)

ONc1ncc(Br)cn1, C4H4BrN3O:

Rotational constants (GHz): 4.939, 0.480, 0.438

13
ONc1ncc(Br)cn1
N 0.277 1.467 1.613
N -0.722 1.116 -0.430
C -1.019 0.266 -1.399
O 1.339 1.087 2.454
H 0.387 2.434 1.350
C 0.229 -1.449 -0.332
C 0.036 0.623 0.560
H 1.495 0.164 2.189
H 0.630 -2.451 -0.273
Br -0.999 -2.234 -2.784
N 0.540 -0.608 0.657
C -0.565 -1.053 -1.391
H -1.627 0.637 -2.214

C[Si](C)(C)CNC(=O)CN, C6H16N2OSi:

Rotational constants (GHz): 1.882, 0.601, 0.548

26
C[Si](C)(C)CNC(=O)CN
H 1.447 -0.899 0.736
H -2.591 0.444 -0.730
C 0.059 0.708 1.144
C 1.196 1.442 -1.586
C -0.335 -1.711 1.150
H -0.120 -3.748 1.658
H -1.802 3.265 0.367
N 1.747 -3.041 0.838
N 0.510 -0.672 1.028
H -0.098 -3.414 -0.062
H 2.144 -3.128 1.764
C 0.287 -3.076 0.900
H -1.371 -0.582 -1.464
H -0.137 3.825 0.215
Si -0.352 1.470 -0.536
H -1.943 0.848 -2.327
H 0.822 1.288 1.668
O -1.523 -1.605 1.421
H 1.003 1.857 -2.577
H 1.561 0.423 -1.722
H -1.163 3.711 -1.213
C -1.689 0.454 -1.342
H 1.996 2.029 -1.131
H -0.834 0.699 1.771
H 2.099 -3.816 0.296
C -0.914 3.230 -0.266

C#CC[Si](C)(C)[C@H]1CC[C@@H](P(C)C)[C@]1(N[Si](C)(C)C)OC(F)(F)F, C16H31F3NOPSi2:

Rotational constants (GHz): 0.228, 0.179, 0.168

55
C#CC[Si](C)(C)[C@H]1CC[C@@H](P(C)C)[C@]1(N[Si](C)(C)C)OC(F)(F)F
C -0.972 0.582 -3.208
C 1.051 0.100 2.340
H -1.090 3.197 4.303
Si -0.393 1.631 -1.775
H -0.738 -2.128 -2.505
H -0.720 -3.730 -1.773
P -0.866 2.163 2.130
C 1.093 2.635 -2.290
C 3.891 0.307 -0.236
N 0.235 0.680 -0.465
H 1.828 -0.625 -2.477
H 2.876 -3.546 0.444
C -1.808 2.764 -1.339
C -2.647 -1.182 0.278
H 1.381 3.331 -1.501
H -1.569 3.403 -0.490
H 1.188 0.154 3.418
H -2.712 2.201 -1.108
O -1.757 -0.250 -0.059
H 0.439 2.333 4.190
H -1.809 -0.055 -2.920
H 1.390 -4.492 0.360
H 2.469 -4.422 -1.030
C 2.052 -3.837 -0.209
C -0.089 -2.930 -2.160
H 1.954 2.001 -2.507
H -1.049 -0.229 2.542
H 2.373 -1.378 1.451
Si 1.123 -2.354 -0.867
C -0.390 0.387 1.925
H 0.455 -3.321 -3.023
H -1.067 1.434 4.482
H -3.127 2.961 2.452
C -0.621 2.278 3.951
H -3.064 1.789 1.137
C 2.377 -1.253 -1.773
H 1.726 0.834 1.891
C -2.699 2.008 2.138
C 0.315 -1.546 0.637
C 3.220 -0.409 -0.941
C 1.340 -1.307 1.787
F -2.411 -2.371 -0.291
H -0.414 -2.273 1.005
H -1.317 1.229 -4.018
C -0.408 -0.183 0.485
H 1.201 -2.059 2.562
H 3.008 -1.922 -2.366
H -3.037 1.227 2.821
H 0.872 3.218 -3.185
H -2.028 3.403 -2.198
F -3.836 -0.773 -0.146
H 4.502 0.931 0.368
H 1.199 0.858 -0.225
F -2.738 -1.408 1.595
H -0.182 -0.055 -3.608

CC[C@H]1CC[C@H](C2CC2)C1, C10H18:

Rotational constants (GHz): 3.537, 0.619, 0.564

28
CC[C@H]1CC[C@H](C2CC2)C1
H 0.868 0.982 1.892
H 1.240 0.515 -4.118
C -0.004 0.663 1.314
H -0.445 0.312 -3.461
C -0.116 -0.871 1.415
H 1.745 -1.295 0.401
H -0.004 -2.121 -3.057
C 0.585 -0.012 -3.441
H 0.237 -1.260 2.368
C 1.134 -0.468 -2.120
H -1.100 2.468 1.695
H 2.179 -0.248 -1.937
H 0.463 -2.428 -0.031
C 0.266 -0.420 -0.896
H -2.328 1.675 3.710
H 1.684 -1.929 -3.709
H -1.166 -1.163 1.310
C 0.258 0.945 -0.186
H -0.594 1.448 3.931
C -1.457 1.133 3.343
C -1.222 1.395 1.862
H -1.620 0.073 3.535
C 0.850 -1.474 -3.197
C 0.670 -1.387 0.216
H -0.491 1.616 -0.609
H -2.100 1.088 1.286
H 1.228 1.428 -0.320
H -0.760 -0.666 -1.196

CC[C@H]1CC[C@@H](C2CC2)C1, C10H18:

Rotational constants (GHz): 2.717, 0.682, 0.575

28
CC[C@H]1CC[C@@H](C2CC2)C1
C 0.940 -0.390 0.116
H 3.621 0.843 -1.755
H -2.651 2.642 0.962
H -0.518 0.276 -1.317
H 3.548 -1.130 0.638
C 3.190 0.506 -0.824
H -3.885 2.361 -0.265
C -0.202 0.534 -0.299
H -1.282 -1.576 1.971
H 0.080 1.586 -0.295
C -2.871 2.104 0.038
H -2.941 0.081 -0.699
C -1.174 -1.328 0.915
H 1.349 -0.021 1.065
H -2.190 2.473 -0.729
H 4.013 -1.547 -1.072
H 3.158 1.251 -0.042
C 0.216 -1.717 0.373
C -2.715 0.603 0.235
H -1.961 -1.865 0.384
H 0.117 -2.247 -0.577
C 3.425 -0.924 -0.416
C -1.321 0.195 0.688
H 1.765 -0.818 -1.862
H 0.772 -2.369 1.046
C 2.064 -0.486 -0.874
H -1.101 0.712 1.628
H -3.445 0.253 0.969